# Bonds broken and formed, calculated (gas phase, 298.15 K, bond dissociation enthalpies in kJ/mol, ±2 kJ/mol)

CCc1cc(CN)[nH]n1 + water, O -> CCc1cc(O)[nH]n1 + methylamine, CN: ΔH 59.7 kJ/mol
  broken: C-C in CCc1cc(CN)[nH]n1 434.2, O-H in water, O 496.4
  formed: C-O in CCc1cc(O)[nH]n1 483.1, C-H in methylamine, CN 387.8

CCc1cc(CN)n[nH]1 + water, O -> NCO + CCc1ccn[nH]1: ΔH 41.7 kJ/mol
  broken: C-C in CCc1cc(CN)n[nH]1 421.5, O-H in water, O 496.4
  formed: C-O in NCO 386.6, C-H in CCc1ccn[nH]1 489.6

CCc1cc(CO)n[nH]1 + hydrogen, [H][H] -> methanol, CO + CCc1ccn[nH]1: ΔH -14.6 kJ/mol
  broken: C-C in CCc1cc(CO)n[nH]1 441.2, H-H in hydrogen, [H][H] 435.4
  formed: C-H in methanol, CO 401.6, C-H in CCc1ccn[nH]1 489.6